Effects of one substituent (calculated, gas phase, 298.15 K, machine-learned potential, ±1.9 kJ/mol):

**Bond dissociation enthalpy**

substituent: molecule, product, bond dissociation enthalpy (kJ/mol)
- vinyl: C=CCOCCO, C=C[CH]OCCO + [H], 338.6
- formyl: O=CCOCCO, O=C[CH]OCCO + [H], 349.3
- phenyl: OCCOCc1ccccc1, OCCO[CH]c1ccccc1 + [H], 353.0
- ethynyl: C#CCOCCO, C#C[CH]OCCO + [H], 353.7
- acetyl: CC(=O)COCCO, CC(=O)[CH]OCCO + [H], 355.5
- carboxy: O=C(O)COCCO, O=C(O)[CH]OCCO + [H], 368.8
- cyano: N#CCOCCO, N#C[CH]OCCO + [H], 369.7
- methoxycarbonyl: COC(=O)COCCO, COC(=O)[CH]OCCO + [H], 370.1
- carbamoyl: NC(=O)COCCO, NC(=O)[CH]OCCO + [H], 375.2
- chloromethyl: OCCOCCCl, OCCO[CH]CCl + [H], 382.9
- methylthio: CSCOCCO, CS[CH]OCCO + [H], 393.1
- cyclopropyl: OCCOCC1CC1, OCCO[CH]C1CC1 + [H], 394.0
- nitro: O=[N+]([O-])COCCO, O=[N+]([O-])[CH]OCCO + [H], 394.6
- dimethylamino: CN(C)COCCO, CN(C)[CH]OCCO + [H], 395.4
- mercapto: OCCOCS, OCCO[CH]S + [H], 395.4
- benzyl: OCCOCCc1ccccc1, OCCO[CH]Cc1ccccc1 + [H], 395.5
- aminomethyl: NCCOCCO, NC[CH]OCCO + [H], 395.7
- amino: NCOCCO, N[CH]OCCO + [H], 396.0
- methylsulfonyl: CS(=O)(=O)COCCO, CS(=O)(=O)[CH]OCCO + [H], 396.8
- methyl: CCOCCO, C[CH]OCCO + [H], 398.9
- acetamido: CC(=O)NCOCCO, CC(=O)N[CH]OCCO + [H], 399.9
- ethyl: CCCOCCO, CC[CH]OCCO + [H], 400.5
- isopropyl: CC(C)COCCO, CC(C)[CH]OCCO + [H], 400.8
- trifluoromethyl: OCCOCC(F)(F)F, OCCO[CH]C(F)(F)F + [H], 402.5
- tert-butyl: CC(C)(C)COCCO, CC(C)(C)[CH]OCCO + [H], 402.9
- H: COCCO, [CH2]OCCO + [H], 404.1
- hydroxymethyl: OCCOCCO, OC[CH]OCCO + [H], 404.3
- chloro: OCCOCCl, OCCO[CH]Cl + [H], 405.4
- bromo: OCCOCBr, OCCO[CH]Br + [H], 406.5
- hydroxy: OCCOCO, O[CH]OCCO + [H], 407.4
- methoxy: COCOCCO, CO[CH]OCCO + [H], 409.6
- acetoxy: CC(=O)OCOCCO, CC(=O)O[CH]OCCO + [H], 414.2
- fluoro: OCCOCF, OCCO[CH]F + [H], 418.2

**Deprotonation enthalpy**

substituent: molecule, product, deprotonation enthalpy (kJ/mol)
- cyano: C#Cc1cc(C#N)[nH]n1, C#Cc1cc(C#N)[n-]n1, 1365.8
- methylsulfonyl: C#Cc1cc(S(C)(=O)=O)[nH]n1, C#Cc1cc(S(C)(=O)=O)[n-]n1, 1368.9
- trifluoromethyl: C#Cc1cc(C(F)(F)F)[nH]n1, C#Cc1cc(C(F)(F)F)[n-]n1, 1386.3
- bromo: C#Cc1cc(Br)[nH]n1, C#Cc1cc(Br)[n-]n1, 1400.8
- carboxy: C#Cc1cc(C(=O)O)[nH]n1, C#Cc1cc(C(=O)O)[n-]n1, 1404.1
- fluoro: C#Cc1cc(F)[nH]n1, C#Cc1cc(F)[n-]n1, 1405.3
- phenyl: C#Cc1cc(-c2ccccc2)[nH]n1, C#Cc1cc(-c2ccccc2)[n-]n1, 1416.9
- mercapto: C#Cc1cc(S)[nH]n1, C#Cc1cc(S)[n-]n1, 1418.1
- 4-methoxyphenyl: C#Cc1cc(-c2ccc(OC)cc2)[nH]n1, C#Cc1cc(-c2ccc(OC)cc2)[n-]n1, 1423.1
- benzyl: C#Cc1cc(Cc2ccccc2)[nH]n1, C#Cc1cc(Cc2ccccc2)[n-]n1, 1433.6
- aminomethyl: C#Cc1cc(CN)[nH]n1, C#Cc1cc(CN)[n-]n1, 1438.4
- H: C#Cc1cc[nH]n1, C#Cc1cc[n-]n1, 1445.1
- methyl: C#Cc1cc(C)[nH]n1, C#Cc1cc(C)[n-]n1, 1450.1

**Proton affinity**

substituent: molecule, product, proton affinity (kJ/mol)
- cyano: N#CC1CCN(F)C(=O)C1, N#CC1CCN(F)C(=[OH+])C1, 849.3
- nitro: O=C1CC([N+](=O)[O-])CCN1F, O=[N+]([O-])C1CCN(F)C(=[OH+])C1, 853.0
- trifluoromethyl: O=C1CC(C(F)(F)F)CCN1F, [OH+]=C1CC(C(F)(F)F)CCN1F, 857.0
- bromo: O=C1CC(Br)CCN1F, [OH+]=C1CC(Br)CCN1F, 858.6
- fluoro: O=C1CC(F)CCN1F, [OH+]=C1CC(F)CCN1F, 864.0
- chloro: O=C1CC(Cl)CCN1F, [OH+]=C1CC(Cl)CCN1F, 865.7
- mercapto: O=C1CC(S)CCN1F, [OH+]=C1CC(S)CCN1F, 873.4
- methylsulfonyl: CS(=O)(=O)C1CCN(F)C(=O)C1, CS(=O)(=O)C1CCN(F)C(=[OH+])C1, 878.2
- methoxy: COC1CCN(F)C(=O)C1, COC1CCN(F)C(=[OH+])C1, 878.6
- ethynyl: C#CC1CCN(F)C(=O)C1, C#CC1CCN(F)C(=[OH+])C1, 879.0
- formyl: O=CC1CCN(F)C(=O)C1, O=CC1CCN(F)C(=[OH+])C1, 879.1
- H: O=C1CCCCN1F, [OH+]=C1CCCCN1F, 879.7
- hydroxy: O=C1CC(O)CCN1F, OC1CCN(F)C(=[OH+])C1, 880.7
- acetoxy: CC(=O)OC1CCN(F)C(=O)C1, CC(=O)OC1CCN(F)C(=[OH+])C1, 880.9
- amino: NC1CCN(F)C(=O)C1, NC1CCN(F)C(=[OH+])C1, 882.1
- carboxy: O=C(O)C1CCN(F)C(=O)C1, O=C(O)C1CCN(F)C(=[OH+])C1, 882.8
- methyl: CC1CCN(F)C(=O)C1, CC1CCN(F)C(=[OH+])C1, 883.3
- vinyl: C=CC1CCN(F)C(=O)C1, C=CC1CCN(F)C(=[OH+])C1, 883.9
- methylthio: CSC1CCN(F)C(=O)C1, CSC1CCN(F)C(=[OH+])C1, 884.3
- dimethylamino: CN(C)C1CCN(F)C(=O)C1, CN(C)C1CCN(F)C(=[OH+])C1, 884.4
- ethyl: CCC1CCN(F)C(=O)C1, CCC1CCN(F)C(=[OH+])C1, 886.6
- cyclopropyl: O=C1CC(C2CC2)CCN1F, [OH+]=C1CC(C2CC2)CCN1F, 887.1
- phenyl: O=C1CC(c2ccccc2)CCN1F, [OH+]=C1CC(c2ccccc2)CCN1F, 888.7
- isopropyl: CC(C)C1CCN(F)C(=O)C1, CC(C)C1CCN(F)C(=[OH+])C1, 889.0
- benzyl: O=C1CC(Cc2ccccc2)CCN1F, [OH+]=C1CC(Cc2ccccc2)CCN1F, 890.1
- aminomethyl: NCC1CCN(F)C(=O)C1, NCC1CCN(F)C(=[OH+])C1, 890.5
- tert-butyl: CC(C)(C)C1CCN(F)C(=O)C1, CC(C)(C)C1CCN(F)C(=[OH+])C1, 891.6
- methoxycarbonyl: COC(=O)C1CCN(F)C(=O)C1, COC(=O)C1CCN(F)C(=[OH+])C1, 892.1
- hydroxymethyl: O=C1CC(CO)CCN1F, OCC1CCN(F)C(=[OH+])C1, 892.7
- acetyl: CC(=O)C1CCN(F)C(=O)C1, CC(=O)C1CCN(F)C(=[OH+])C1, 893.2
- carbamoyl: NC(=O)C1CCN(F)C(=O)C1, NC(=O)C1CCN(F)C(=[OH+])C1, 899.4
- acetamido: CC(=O)NC1CCN(F)C(=O)C1, CC(=O)NC1CCN(F)C(=[OH+])C1, 907.1